Calculated conformers (isolated molecules, atoms numbered as in the SMILES, hydrogens last, machine-learned potential, ±0.1 kcal/mol)

**CC(=O)[C@@]1(C)C[C@]2(CSc3nnno3)N[C@@]23CCO[C@@H]13**

conformer	shape	ΔE (kcal/mol)
1	C1-C2-C4-C5 34°; C6-C7-C8-S9 -67°; C7-C8-S9-C10 -85°; C8-S9-C10-N11 -2°; hydrogen bond N15-H···N11 2.26 Å	0.00
2	C1-C2-C4-C5 31°; C6-C7-C8-S9 -71°; C7-C8-S9-C10 180°; C8-S9-C10-N11 3°	2.40
3	C1-C2-C4-C5 57°; C6-C7-C8-S9 -71°; C7-C8-S9-C10 -179°; C8-S9-C10-N11 2°	3.30
4	C1-C2-C4-C5 58°; C6-C7-C8-S9 63°; C7-C8-S9-C10 -95°; C8-S9-C10-N11 -4°	3.49

**CC(=O)[C@@]1(C)CCC[C@@H](C(F)(F)F)CC[C@@H]1N[Si](C)(C)C**

conformer	shape	ΔE (kcal/mol)
1	C1-C2-C4-C5 -25°; C8-C9-C10-F11 -52°; C15-C16-N17-Si18 93°; C16-N17-Si18-C19 -169°	0.00
2	C1-C2-C4-C5 -2°; C8-C9-C10-F11 67°; C15-C16-N17-Si18 94°; C16-N17-Si18-C19 68°	1.40
3	C1-C2-C4-C5 175°; C8-C9-C10-F11 -52°; C15-C16-N17-Si18 73°; C16-N17-Si18-C19 163°	2.12
4	C1-C2-C4-C5 -172°; C8-C9-C10-F11 67°; C15-C16-N17-Si18 90°; C16-N17-Si18-C19 61°	2.47